## Geometry and vibrations (computed, gas phase, Å, at the energy minimum)

### COCC=C=C[SiH3], C5H10OSi

Harmonic vibrations (cm^-1): 48, 76, 96, 127, 162, 206, 236, 368, 442, 464, 549, 611, 641, 744, 783, 879, 937, 944, 958, 965, 977, 1068, 1111, 1151, 1185, 1213, 1230, 1310, 1376, 1419, 1477, 1496, 1500, 1519, 1999, 2249, 2251, 2268, 2999, 3013, 3065, 3103, 3131, 3143, 3164
Zero-point energy: 83.9 kcal/mol
Entropy at 298.15 K (vibrations below 60 cm^-1 counted as 60): 402.2 J/(mol K)
Rotational constants (GHz): 3.918, 0.995, 0.834

17
COCC=C=C[SiH3] C5H10OSi
C -2.30 -0.10 0.01
O -2.17 1.22 0.51
C -0.91 1.45 1.10
C 0.20 1.51 0.08
C 1.18 0.65 0.04
C 2.13 -0.26 0.01
Si 1.89 -1.81 -0.99
H -1.58 -0.30 -0.79
H -2.14 -0.83 0.82
H -3.31 -0.19 -0.37
H -0.68 0.68 1.84
H -1.00 2.41 1.61
H 0.15 2.30 -0.66
H 3.04 -0.08 0.57
H 1.99 -3.00 -0.12
H 0.56 -1.76 -1.62
H 2.94 -1.92 -2.03

### N#CN1C[C@H]1c1ccc(N)cc1, C9H9N3

Harmonic vibrations (cm^-1): 40, 76, 130, 170, 232, 261, 297, 340, 393, 416, 431, 502, 521, 593, 615, 641, 652, 704, 721, 758, 824, 825, 844, 858, 952, 968, 999, 1033, 1040, 1096, 1112, 1130, 1152, 1186, 1206, 1231, 1308, 1317, 1339, 1363, 1420, 1478, 1516, 1568, 1634, 1659, 1677, 2270, 3142, 3170, 3173, 3178, 3188, 3199, 3241, 3570, 3673
Zero-point energy: 104.4 kcal/mol
Entropy at 298.15 K (vibrations below 60 cm^-1 counted as 60): 418.0 J/(mol K)
Rotational constants (GHz): 2.079, 0.586, 0.520

21
N#CN1C[C@H]1c1ccc(N)cc1 C9H9N3
N 0.64 -3.30 0.89
C -0.17 -2.64 1.38
N -1.16 -1.93 1.96
C -0.74 -0.82 2.84
C -1.33 -0.50 1.53
C -0.55 0.07 0.40
C -1.25 0.62 -0.67
C -0.59 1.15 -1.77
C 0.81 1.14 -1.82
N 1.49 1.71 -2.89
C 1.51 0.59 -0.75
C 0.84 0.06 0.34
H -1.35 -0.73 3.73
H 0.32 -0.69 2.98
H -2.38 -0.24 1.52
H -2.33 0.63 -0.65
H -1.15 1.58 -2.58
H 2.41 1.35 -3.05
H 0.96 1.75 -3.75
H 2.60 0.57 -0.77
H 1.43 -0.37 1.14

### N[C@H]1CCCC[C@@H]1CCc1cncc2cccc(Cl)c12, C17H21ClN2

Harmonic vibrations (cm^-1): 20, 26, 38, 70, 98, 137, 156, 158, 195, 226, 233, 244, 262, 319, 327, 339, 368, 393, 411, 424, 449, 474, 476, 491, 508, 538, 559, 562, 599, 641, 667, 760, 777, 784, 802, 803, 816, 845, 857, 880, 905, 915, 924, 930, 960, 965, 969, 990, 1000, 1038, 1048, 1053, 1074, 1094, 1097, 1111, 1118, 1141, 1145, 1150, 1181, 1203, 1217, 1227, 1249, 1265, 1275, 1284, 1293, 1305, 1320, 1332, 1348, 1352, 1358, 1379, 1384, 1384, 1390, 1397, 1407, 1408, 1425, 1436, 1484, 1488, 1490, 1491, 1495, 1507, 1512, 1525, 1604, 1621, 1655, 1661, 2930, 2998, 3010, 3018, 3020, 3024, 3025, 3046, 3063, 3073, 3075, 3079, 3082, 3149, 3150, 3168, 3184, 3202, 3214, 3502, 3586
Zero-point energy: 220.6 kcal/mol
Entropy at 298.15 K (vibrations below 60 cm^-1 counted as 60): 560.6 J/(mol K)
Rotational constants (GHz): 0.592, 0.169, 0.144

41
N[C@H]1CCCC[C@@H]1CCc1cncc2cccc(Cl)c12 C17H21ClN2
N 1.85 2.73 1.27
C 0.79 2.84 0.27
C 1.02 4.11 -0.54
C -0.03 4.28 -1.63
C -0.06 3.06 -2.54
C -0.29 1.79 -1.73
C 0.77 1.61 -0.64
C 0.56 0.33 0.16
C 0.69 -0.95 -0.68
C 0.57 -2.19 0.17
C 1.76 -2.76 0.57
N 1.91 -3.85 1.37
C 0.81 -4.41 1.79
C -0.49 -3.96 1.46
C -1.61 -4.66 1.97
C -2.88 -4.25 1.67
C -3.06 -3.13 0.84
C -1.99 -2.43 0.34
Cl -2.40 -1.08 -0.67
C -0.64 -2.81 0.62
H 1.62 2.05 1.98
H 1.96 3.62 1.74
H -0.21 2.91 0.73
H 1.01 4.97 0.13
H 2.02 4.06 -0.98
H 0.18 5.18 -2.21
H -1.01 4.42 -1.18
H 0.89 2.98 -3.07
H -0.84 3.17 -3.29
H -1.27 1.83 -1.25
H -0.30 0.93 -2.39
H 1.76 1.56 -1.12
H -0.42 0.36 0.65
H 1.31 0.26 0.95
H -0.03 -0.96 -1.49
H 1.68 -0.96 -1.14
H 2.69 -2.31 0.23
H 0.91 -5.28 2.43
H -1.43 -5.52 2.60
H -3.74 -4.77 2.05
H -4.06 -2.79 0.59

### O=C(O)C[C@H]1CC[C@H]1C(F)(F)F, C7H9F3O2

Harmonic vibrations (cm^-1): 44, 64, 69, 113, 171, 183, 232, 290, 329, 368, 428, 478, 527, 537, 587, 623, 656, 662, 708, 783, 810, 889, 910, 927, 960, 997, 1039, 1054, 1098, 1149, 1159, 1179, 1203, 1220, 1226, 1256, 1272, 1280, 1294, 1298, 1321, 1381, 1427, 1444, 1475, 1489, 1510, 1815, 3051, 3077, 3086, 3086, 3115, 3119, 3132, 3149, 3771
Zero-point energy: 100.8 kcal/mol
Entropy at 298.15 K (vibrations below 60 cm^-1 counted as 60): 440.1 J/(mol K)
Rotational constants (GHz): 1.373, 0.738, 0.596

21
O=C(O)C[C@H]1CC[C@H]1C(F)(F)F C7H9F3O2
O -2.19 0.93 -1.41
C -1.18 1.56 -1.33
O -1.14 2.90 -1.49
C 0.19 1.00 -1.09
C 0.14 -0.45 -0.66
C 1.46 -1.20 -0.36
C 0.73 -1.93 0.79
C -0.39 -0.87 0.74
C -0.25 0.16 1.82
F -0.56 -0.35 3.02
F -1.07 1.21 1.62
F 0.99 0.66 1.92
H -2.05 3.18 -1.66
H 0.71 1.62 -0.36
H 0.75 1.09 -2.02
H -0.44 -1.01 -1.39
H 1.87 -1.81 -1.16
H 2.22 -0.53 0.02
H 0.35 -2.91 0.49
H 1.26 -2.04 1.74
H -1.42 -1.21 0.77

### O=C(O)C[C@H]1CC[C@@H]1C(F)(F)F, C7H9F3O2

Harmonic vibrations (cm^-1): 35, 50, 53, 107, 130, 150, 237, 256, 334, 374, 410, 469, 522, 532, 581, 618, 646, 661, 704, 796, 827, 893, 896, 930, 960, 990, 1047, 1094, 1113, 1147, 1157, 1181, 1199, 1221, 1238, 1262, 1266, 1277, 1292, 1309, 1316, 1380, 1424, 1448, 1466, 1492, 1514, 1816, 3046, 3061, 3078, 3084, 3088, 3098, 3144, 3154, 3771
Zero-point energy: 100.6 kcal/mol
Entropy at 298.15 K (vibrations below 60 cm^-1 counted as 60): 449.0 J/(mol K)
Rotational constants (GHz): 1.757, 0.489, 0.434

21
O=C(O)C[C@H]1CC[C@@H]1C(F)(F)F C7H9F3O2
O 2.39 1.79 0.28
C 1.96 1.20 1.24
O 2.55 1.25 2.45
C 0.73 0.34 1.25
C 0.09 0.24 -0.11
C 0.82 -0.53 -1.24
C -0.55 -1.07 -1.70
C -1.09 -0.74 -0.29
C -2.48 -0.19 -0.16
F -3.40 -1.11 -0.47
F -2.72 0.22 1.09
F -2.69 0.86 -0.97
H 3.32 1.82 2.35
H 0.04 0.75 1.99
H 1.02 -0.65 1.62
H -0.19 1.23 -0.47
H 1.44 -1.33 -0.83
H 1.40 0.05 -1.94
H -0.62 -2.11 -2.02
H -1.00 -0.43 -2.45
H -1.01 -1.59 0.38

### C=C(C)CC(=O)OC(=O)CCOC, C9H14O4

Harmonic vibrations (cm^-1): 20, 30, 45, 71, 81, 92, 123, 140, 190, 193, 214, 246, 296, 347, 376, 390, 442, 482, 510, 542, 600, 662, 691, 721, 837, 859, 869, 923, 936, 944, 1001, 1010, 1042, 1053, 1069, 1084, 1104, 1168, 1184, 1204, 1228, 1236, 1273, 1288, 1311, 1370, 1377, 1416, 1425, 1448, 1461, 1466, 1482, 1491, 1501, 1505, 1513, 1530, 1713, 1826, 1850, 2998, 3007, 3027, 3047, 3052, 3059, 3072, 3091, 3118, 3132, 3143, 3144, 3146, 3236
Zero-point energy: 139.8 kcal/mol
Entropy at 298.15 K (vibrations below 60 cm^-1 counted as 60): 514.1 J/(mol K)
Rotational constants (GHz): 1.089, 0.520, 0.427

27
C=C(C)CC(=O)OC(=O)CCOC C9H14O4
C -3.44 1.60 -0.84
C -2.23 1.04 -0.97
C -1.76 0.42 -2.24
C -1.28 0.99 0.20
C -0.01 1.76 -0.08
O 0.10 2.66 -0.85
O 1.15 1.29 0.53
C 1.10 0.75 1.79
O 0.25 1.01 2.59
C 2.28 -0.16 2.02
C 2.42 -1.16 0.90
O 1.17 -1.80 0.75
C 1.16 -2.69 -0.34
H -3.76 2.04 0.09
H -4.13 1.62 -1.66
H -0.88 0.94 -2.62
H -1.48 -0.62 -2.08
H -2.53 0.45 -3.01
H -1.01 -0.04 0.43
H -1.73 1.41 1.09
H 3.18 0.45 2.09
H 2.12 -0.65 2.98
H 3.20 -1.89 1.14
H 2.69 -0.65 -0.03
H 1.90 -3.48 -0.21
H 0.17 -3.13 -0.39
H 1.37 -2.16 -1.28